## Conformers (computed, isolated molecules, atoms numbered as in the SMILES, hydrogens last, from a machine-learned potential, ±0.004 eV)

### COc1[nH]ccc1N(C=O)C(=O)Nc1cc(P(C)C)ns1

conformer,shape,energy above the lowest (eV)
1,C1-O2-C3-N4 147°; C6-C7-N8-C9 88°; C7-N8-C9-O10 -178°; C7-N8-C11-O12 -5°; N8-C11-N13-C14 178°; hydrogen bond N13-H···O10 1.82 Å,0.000
2,C1-O2-C3-N4 82°; C6-C7-N8-C9 78°; C7-N8-C9-O10 -178°; C7-N8-C11-O12 -2°; N8-C11-N13-C14 179°; hydrogen bond N13-H···O10 1.82 Å,0.004
3,C1-O2-C3-N4 82°; C6-C7-N8-C9 78°; C7-N8-C9-O10 -178°; C7-N8-C11-O12 -2°; N8-C11-N13-C14 179°; hydrogen bond N13-H···O10 1.82 Å,0.005
4,C1-O2-C3-N4 -105°; C6-C7-N8-C9 -96°; C7-N8-C9-O10 -180°; C7-N8-C11-O12 2°; N8-C11-N13-C14 -179°; hydrogen bond N13-H···O10 1.82 Å,0.012
5,C1-O2-C3-N4 163°; C6-C7-N8-C9 -91°; C7-N8-C9-O10 -7°; C7-N8-C11-O12 177°; N8-C11-N13-C14 180°,0.043

### COc1[nH]cnc1C(=O)NC[C@@H](C)C[C@@H]1CCNCC[C@@H]1NO

conformer,shape,energy above the lowest (eV)
1,C1-O2-C3-N4 148°; N6-C7-C8-O9 156°; C7-C8-N10-C11 160°; C8-N10-C11-C12 -70°; N10-C11-C12-C13 -172°; hydrogen bond O23-H···N6 1.92 Å,0.000
2,C1-O2-C3-N4 135°; N6-C7-C8-O9 174°; C7-C8-N10-C11 175°; C8-N10-C11-C12 -104°; N10-C11-C12-C13 61°,0.082
3,C1-O2-C3-N4 134°; N6-C7-C8-O9 178°; C7-C8-N10-C11 180°; C8-N10-C11-C12 82°; N10-C11-C12-C13 64°,0.153
4,C1-O2-C3-N4 137°; N6-C7-C8-O9 176°; C7-C8-N10-C11 -178°; C8-N10-C11-C12 112°; N10-C11-C12-C13 -175°,0.162
5,C1-O2-C3-N4 135°; N6-C7-C8-O9 174°; C7-C8-N10-C11 176°; C8-N10-C11-C12 -103°; N10-C11-C12-C13 -63°,0.188

### COc1[nH]cnc1C(=O)NC[C@@H](C)C[C@@H]1CCNCC[C@H]1NO

conformer,shape,energy above the lowest (eV)
1,C1-O2-C3-N4 135°; N6-C7-C8-O9 174°; C7-C8-N10-C11 176°; C8-N10-C11-C12 -103°; N10-C11-C12-C13 64°,0.000
2,C1-O2-C3-N4 135°; N6-C7-C8-O9 172°; C7-C8-N10-C11 -180°; C8-N10-C11-C12 173°; N10-C11-C12-C13 -54°; hydrogen bond N10-H···O23 1.99 Å; hydrogen bond O23-H···N6 1.81 Å,0.192
3,C1-O2-C3-N4 136°; N6-C7-C8-O9 176°; C7-C8-N10-C11 180°; C8-N10-C11-C12 81°; N10-C11-C12-C13 63°,0.230
4,C1-O2-C3-N4 136°; N6-C7-C8-O9 175°; C7-C8-N10-C11 178°; C8-N10-C11-C12 83°; N10-C11-C12-C13 67°; hydrogen bond O23-H···N18 1.82 Å,0.311
5,C1-O2-C3-N4 136°; N6-C7-C8-O9 175°; C7-C8-N10-C11 178°; C8-N10-C11-C12 -159°; N10-C11-C12-C13 62°; hydrogen bond N18-H···O23 2.27 Å,0.334

### COc1[nH]cnc1C(=O)NC[C@@H](C)C[C@H]1CCNCC[C@H]1NO

conformer,shape,energy above the lowest (eV)
1,C1-O2-C3-N4 130°; N6-C7-C8-O9 175°; C7-C8-N10-C11 179°; C8-N10-C11-C12 174°; N10-C11-C12-C13 172°; hydrogen bond O23-H···N6 1.91 Å,0.000
2,C1-O2-C3-N4 135°; N6-C7-C8-O9 176°; C7-C8-N10-C11 -179°; C8-N10-C11-C12 76°; N10-C11-C12-C13 61°; hydrogen bond N22-H···N18 2.25 Å,0.025
3,C1-O2-C3-N4 128°; N6-C7-C8-O9 -170°; C7-C8-N10-C11 -168°; C8-N10-C11-C12 93°; N10-C11-C12-C13 -78°,0.029
4,C1-O2-C3-N4 -138°; N6-C7-C8-O9 -173°; C7-C8-N10-C11 -178°; C8-N10-C11-C12 -101°; N10-C11-C12-C13 62°,0.173
5,C1-O2-C3-N4 -180°; N6-C7-C8-O9 -178°; C7-C8-N10-C11 -178°; C8-N10-C11-C12 82°; N10-C11-C12-C13 65°; hydrogen bond N22-H···N18 2.24 Å,0.218

### COc1[nH]cnc1CN

conformer,shape,energy above the lowest (eV)
1,C1-O2-C3-N4 174°; N6-C7-C8-N9 105°; C7-C8-N9-H17 -53°,0.000
2,C1-O2-C3-N4 -111°; N6-C7-C8-N9 87°; C7-C8-N9-H17 -173°,0.008
3,C1-O2-C3-N4 -101°; N6-C7-C8-N9 -55°; C7-C8-N9-H17 55°,0.031
4,C1-O2-C3-N4 -176°; N6-C7-C8-N9 63°; C7-C8-N9-H17 -56°,0.040
5,C1-O2-C3-N4 164°; N6-C7-C8-N9 91°; C7-C8-N9-H17 58°,0.146

### COc1[nH]cnc1S(N)(=O)=O

conformer,shape,energy above the lowest (eV)
1,C1-O2-C3-N4 169°; N6-C7-S8-N9 11°; C7-S8-N9-H17 -59°,0.000
2,C1-O2-C3-N4 116°; N6-C7-S8-N9 62°; C7-S8-N9-H17 117°,0.130
3,C1-O2-C3-N4 -144°; N6-C7-S8-N9 90°; C7-S8-N9-H17 147°,0.168
4,C1-O2-C3-N4 -5°; N6-C7-S8-N9 -43°; C7-S8-N9-H17 -65°,0.218